Bonds broken and formed (calculated, gas phase, 298.15 K, bond dissociation enthalpies in kJ/mol, ±1.9 kJ/mol)

CCCC=NCO + water (O) → OCC=NCO + ethane (CC)
Broken: C-C in CCCC=NCO 326.3, O-H in water (O) 496.4
Formed: C-O in OCC=NCO 355.5, C-H in ethane (CC) 422.8
ΔH = 822.7 - 778.3 = 44.4 kJ/mol